## Computed tautomers (gas phase, 298.15 K, from a machine-learned potential, ±0.02 eV)

tautomer A: tautomer B; ΔH (A to B) (eV); ΔG (A to B) (eV)
CC(=O)CNC(=O)C(N)Cc1ccccc1: CC(O)=CNC(O)C(=N)Cc1ccccc1; 1.464; 1.505
CC(=O)CNC(=O)C(N)Cc1ccccc1: CC(=O)CNC(O)C(N)=Cc1ccccc1; 1.048; 1.088
CC(=O)CNC(=O)C(N)Cc1ccccc1: CC(O)=CNC(=O)C(N)Cc1ccccc1; 0.355; 0.411
CC(=O)CNC(=O)C(N)Cc1ccccc1: CC(O)=CNC(O)C(N)=Cc1ccccc1; 1.385; 1.437
CC(=O)CNC(=O)C(N)Cl: CC(=O)CNC(O)=C(N)Cl; 1.062; 1.080
CC(=O)CNC(=O)C(N)Cl: CC(=O)CNC(O)C(=N)Cl; 0.971; 0.985
CC(=O)CNC(=O)C(N)Cl: CC(O)=CN=C(O)C(N)Cl; 0.822; 0.880
CC(=O)CNC(=O)C(N)Cl: CC(O)=CNC(=O)C(N)Cl; 0.402; 0.476
CC(=O)CNC(=O)C(N)N: C=C(O)CNC(=O)C(N)N; 0.462; 0.520
CC(=O)CNC(=O)C(N)N: C=C(O)CNC(O)=C(N)N; 1.619; 1.669
CC(=O)CNC(=O)C(N)N: CC(O)=CN=C(O)C(N)N; 0.705; 0.758
CC(=O)CNC(=O)C(N)N: CC(=O)CNC(O)=C(N)N; 1.073; 1.100
CC(=O)CNC(=O)C(N)NC(C)=O: C=C(O)NC(=N)C(O)NCC(C)=O; 1.635; 1.718
CC(=O)CNC(=O)C(N)NC(C)=O: CC(=O)NC(=N)C(O)NC=C(C)O; 1.234; 1.296
CC(=O)CNC(=O)C(N)NC(C)=O: C=C(O)NC(N)=C(O)NCC(C)=O; 2.263; 2.327
CC(=O)CNC(=O)C(N)NC(C)=O: CC(=O)N=C(N)C(O)NC=C(C)O; 1.016; 1.121
CC(=O)CNC(=O)C(N)S: C=C(O)CNC(O)C(N)=S; 0.898; 0.968
CC(=O)CNC(=O)C(N)S: CC(O)=CNC(O)C(=N)S; 1.310; 1.345
CC(=O)CNC(=O)C(N)S: CC(O)=CNC(O)C(N)=S; 0.923; 0.969
CC(=O)CNC(=O)C(N)S: CC(=O)CN=C(O)C(N)S; 0.654; 0.704
CC(=O)CNC(=O)C(N)c1ccccc1: CC(O)=CN=C(O)C(N)c1ccccc1; 0.727; 0.778
CC(=O)CNC(=O)C(N)c1ccccc1: CC(=O)CN=C(O)C(N)c1ccccc1; 0.605; 0.653
CC(=O)CNC(=O)C(N)c1ccccc1: C=C(O)CNC(O)C(=N)c1ccccc1; 1.444; 1.498
CC(=O)CNC(=O)C(N)c1ccccc1: C=C(O)CNC(O)=C(N)c1ccccc1; 1.447; 1.504